A relaxed molecule: calculated positions (Å); atoms in no particular order

25
C10H11F3O
O 0.593 1.171 -2.018
F -1.336 -0.751 2.880
C 1.542 2.449 -0.459
C 0.072 -2.119 0.692
H 1.880 2.803 0.499
H 0.073 -3.139 0.317
C -1.337 -1.483 0.632
H 0.414 -2.152 1.727
C 1.712 3.080 -1.735
H -1.721 0.691 0.645
H 0.864 -1.369 -1.183
C 0.859 1.299 -0.684
H -1.998 -2.049 -0.022
C 0.376 0.208 0.196
C -1.136 -0.049 0.100
H -1.435 -0.003 -0.946
H 0.988 2.310 -3.700
F -3.249 -1.002 1.923
F -2.091 -2.731 2.482
H 0.631 0.479 1.222
H 2.206 4.012 -1.947
C -2.004 -1.491 1.979
C 1.120 2.264 -2.636
C 0.962 -1.175 -0.113
H 2.015 -1.255 0.150

SMILES: FC(F)(F)[C@@H]1CC[C@@H](c2ccco2)C1